## Reaction enthalpies from bond strengths (calculated, gas phase, 298.15 K, bond dissociation enthalpies in kJ/mol, machine-learned potential, ±2 kJ/mol)

Cn1ncnc1C(N)=O + hydrogen fluoride (F) -> NF + Cn1ncnc1C=O: ΔH 328.7 kJ/mol
  broken: N-C in Cn1ncnc1C(N)=O 442.2, F-H in hydrogen fluoride (F) 570.3
  formed: N-F in NF 291.8, C-H in Cn1ncnc1C=O 392.0